# Acidities (computed, gas phase, 298.15 K, machine-learned potential, ±0.5 kcal/mol)

## NCNC(=O)C(N)C1CC1

{"ion_formed": "NC[N-]C(=O)C(N)C1CC1", "atom": "N", "deprotonation_enthalpy_kcal_per_mol": 355.0}
{"ion_formed": "NCNC(=O)[C-](N)C1CC1", "atom": "C", "deprotonation_enthalpy_kcal_per_mol": 372.9}
{"ion_formed": "[NH-]C(C(=O)NCN)C1CC1", "atom": "N", "deprotonation_enthalpy_kcal_per_mol": 376.7}
{"ion_formed": "[NH-]CNC(=O)C(N)C1CC1", "atom": "N", "deprotonation_enthalpy_kcal_per_mol": 383.0}

## NCNC(=O)C(N)CN

{"ion_formed": "NC[N-]C(=O)C(N)CN", "atom": "N", "deprotonation_enthalpy_kcal_per_mol": 351.7}
{"ion_formed": "NCNC(=O)[C-](N)CN", "atom": "C", "deprotonation_enthalpy_kcal_per_mol": 370.4}
{"ion_formed": "[NH-]C(CN)C(=O)NCN", "atom": "N", "deprotonation_enthalpy_kcal_per_mol": 371.0}
{"ion_formed": "[NH-]CNC(=O)C(N)CN", "atom": "N", "deprotonation_enthalpy_kcal_per_mol": 380.6}

## NCNC(=O)C(N)Cc1ccccc1

{"ion_formed": "NC[N-]C(=O)C(N)Cc1ccccc1", "atom": "N", "deprotonation_enthalpy_kcal_per_mol": 354.5}
{"ion_formed": "NCNC(=O)[C-](N)Cc1ccccc1", "atom": "C", "deprotonation_enthalpy_kcal_per_mol": 369.3}
{"ion_formed": "[NH-]C(Cc1ccccc1)C(=O)NCN", "atom": "N", "deprotonation_enthalpy_kcal_per_mol": 372.6}
{"ion_formed": "[NH-]CNC(=O)C(N)Cc1ccccc1", "atom": "N", "deprotonation_enthalpy_kcal_per_mol": 376.9}

## NCNC(=O)C(N)N

{"ion_formed": "NC[N-]C(=O)C(N)N", "atom": "N", "deprotonation_enthalpy_kcal_per_mol": 353.1}
{"ion_formed": "NCNC(=O)[C-](N)N", "atom": "C", "deprotonation_enthalpy_kcal_per_mol": 375.2}
{"ion_formed": "[NH-]C(N)C(=O)NCN", "atom": "N", "deprotonation_enthalpy_kcal_per_mol": 377.4}
{"ion_formed": "[NH-]CNC(=O)C(N)N", "atom": "N", "deprotonation_enthalpy_kcal_per_mol": 384.4}

## NCNC(=O)C(N)O

{"ion_formed": "NC[N-]C(=O)C(N)O", "atom": "N", "deprotonation_enthalpy_kcal_per_mol": 349.6}
{"ion_formed": "NCNC(=O)C(N)[O-]", "atom": "O", "deprotonation_enthalpy_kcal_per_mol": 358.1}
{"ion_formed": "[NH-]C(O)C(=O)NCN", "atom": "N", "deprotonation_enthalpy_kcal_per_mol": 373.5}
{"ion_formed": "NCNC(=O)[C-](N)O", "atom": "C", "deprotonation_enthalpy_kcal_per_mol": 375.0}
{"ion_formed": "[NH-]CNC(=O)C(N)O", "atom": "N", "deprotonation_enthalpy_kcal_per_mol": 380.0}

## NCNC(=O)C(N)[N+](=O)[O-]

{"ion_formed": "NCNC(=O)[C-](N)[N+](=O)[O-]", "atom": "C", "deprotonation_enthalpy_kcal_per_mol": 330.6}
{"ion_formed": "NC[N-]C(=O)C(N)[N+](=O)[O-]", "atom": "N", "deprotonation_enthalpy_kcal_per_mol": 341.9}
{"ion_formed": "[NH-]CNC(=O)C(N)[N+](=O)[O-]", "atom": "N", "deprotonation_enthalpy_kcal_per_mol": 377.0}